# Geometry (calculated, gas phase, Å, at the energy minimum)

## C=Cc1ccnc(SC)n1, C7H8N2S

Rotational constants (GHz): 1.718, 0.962, 0.619

18
C=Cc1ccnc(SC)n1
C 1.91 0.42 -1.85
C 1.96 -0.48 -0.86
C 0.88 -0.67 0.12
C 0.98 -1.63 1.12
C -0.08 -1.74 2.01
N -1.16 -0.97 1.93
C -1.16 -0.08 0.93
S -2.61 0.90 0.88
C -2.26 1.94 -0.55
N -0.21 0.12 0.02
H 1.05 1.06 -1.95
H 2.72 0.52 -2.55
H 2.82 -1.13 -0.75
H 1.85 -2.27 1.20
H -0.06 -2.47 2.81
H -2.13 1.34 -1.44
H -1.37 2.54 -0.38
H -3.13 2.58 -0.67

## C#CC[C@H]1C(=O)OC[C@H]1N(C)C, C9H13NO2

Rotational constants (GHz): 1.097, 0.900, 0.616

25
C#CC[C@H]1C(=O)OC[C@H]1N(C)C
C -0.64 3.65 -0.39
C -0.55 2.58 -0.95
C -0.48 1.27 -1.59
C -1.13 0.20 -0.73
C -1.27 -1.14 -1.41
O -1.38 -1.38 -2.58
O -1.26 -2.12 -0.47
C -1.07 -1.54 0.84
C -0.47 -0.15 0.60
N 0.99 -0.09 0.55
C 1.61 -1.10 -0.29
C 1.56 -0.10 1.88
H -0.70 4.59 0.09
H 0.57 1.02 -1.77
H -0.98 1.30 -2.56
H -2.16 0.51 -0.50
H -0.42 -2.21 1.40
H -2.04 -1.48 1.34
H -0.78 0.54 1.38
H 1.47 -2.12 0.08
H 1.24 -1.05 -1.31
H 2.68 -0.90 -0.32
H 1.14 0.71 2.47
H 2.64 0.05 1.81
H 1.40 -1.05 2.42

## C#CC[C@H]1C(=O)OC[C@@H]1N(C)C, C9H13NO2

Rotational constants (GHz): 1.200, 0.802, 0.603

25
C#CC[C@H]1C(=O)OC[C@@H]1N(C)C
C -1.97 2.79 -0.28
C -2.06 1.61 -0.05
C -2.15 0.18 0.22
C -1.03 -0.62 -0.46
C -1.26 -0.64 -1.97
O -2.31 -0.73 -2.54
O -0.08 -0.56 -2.62
C 1.01 -0.52 -1.68
C 0.41 -0.13 -0.32
N 1.16 -0.74 0.76
C 2.52 -0.24 0.76
C 0.55 -0.47 2.05
H -1.91 3.83 -0.48
H -3.10 -0.20 -0.16
H -2.14 0.01 1.29
H -1.08 -1.66 -0.13
H 1.46 -1.51 -1.62
H 1.73 0.20 -2.06
H 0.40 0.97 -0.23
H 3.02 -0.49 -0.17
H 2.57 0.85 0.90
H 3.08 -0.71 1.57
H -0.42 -0.96 2.13
H 0.41 0.61 2.23
H 1.19 -0.87 2.84

## CP(C)c1cnc(B(O)O)[nH]1, C5H10BN2O2P

Rotational constants (GHz): 2.464, 0.439, 0.413

21
CP(C)c1cnc(B(O)O)[nH]1
C 0.17 1.39 -2.71
P 1.17 0.17 -1.77
C 2.52 1.27 -1.20
C 0.19 0.07 -0.25
C -0.31 0.99 0.65
N -1.00 0.37 1.65
C -0.95 -0.93 1.38
B -1.62 -2.01 2.27
O -2.29 -1.63 3.38
O -1.51 -3.32 1.92
N -0.24 -1.14 0.24
H -0.77 0.93 -3.01
H 0.71 1.67 -3.61
H -0.04 2.28 -2.13
H 2.14 2.18 -0.74
H 3.14 1.54 -2.05
H 3.14 0.74 -0.47
H -0.19 2.06 0.63
H -2.26 -0.67 3.47
H -1.96 -3.90 2.54
H -0.05 -2.04 -0.18